Bonds broken and formed, calculated (gas phase, 298.15 K, bond dissociation enthalpies in kJ/mol, machine-learned potential, ±2 kJ/mol)

NCc1ncccc1N + CCl → Cc1ncccc1N + NCCl; broken C-C in NCc1ncccc1N 393, C-Cl in CCl 350; formed C-C in Cc1ncccc1N 415, C-Cl in NCCl 343; ΔH 743 - 758 = -15 kJ/mol